## Computed conformers of CS(=O)(=O)[C@@H](O)S[C@H]1CCCC[C@@H](C(=O)N[C@H]2CNCCOC2)C1 (isolated molecules, atoms numbered as in the SMILES, hydrogens last, machine-learned potential, ±0.1 kcal/mol)

conformer: shape | relative energy (kcal/mol)
1: C1-S2-C5-O6 166°; S2-C5-O6-H29 -46°; S2-C5-S7-C8 -69°; C5-S7-C8-C9 162°; C12-C13-C14-O15 38°; hydrogen bond O6-H···O4 2.28 Å | 0.00
2: C1-S2-C5-O6 -73°; S2-C5-O6-H29 -49°; S2-C5-S7-C8 165°; C5-S7-C8-C9 158°; C12-C13-C14-O15 -86°; hydrogen bond O6-H···O3 2.27 Å | 1.93
3: C1-S2-C5-O6 68°; S2-C5-O6-H29 56°; S2-C5-S7-C8 -174°; C5-S7-C8-C9 174°; C12-C13-C14-O15 28° | 2.96
4: C1-S2-C5-O6 50°; S2-C5-O6-H29 164°; S2-C5-S7-C8 -68°; C5-S7-C8-C9 112°; C12-C13-C14-O15 -154° | 3.34
5: C1-S2-C5-O6 65°; S2-C5-O6-H29 52°; S2-C5-S7-C8 -63°; C5-S7-C8-C9 103°; C12-C13-C14-O15 35° | 3.47